Bond dissociation enthalpies (calculated, gas phase, 298.15 K, ±0.6 kcal/mol)

**O=C(NC([N+](=O)[O-])C(F)(F)F)c1ccccc1**

bond	radicals formed	bond dissociation enthalpy (kcal/mol)
C-N	O=[C]c1ccccc1 + [NH]C([N+](=O)[O-])C(F)(F)F	98.1
C-N	[NH]C(=O)c1ccccc1 + O=[N+]([O-])[CH]C(F)(F)F	97.9
C-C	O=C(N[CH][N+](=O)[O-])c1ccccc1 + F[C](F)F	79.2
C-F	O=C(NC([C](F)F)[N+](=O)[O-])c1ccccc1 + fluorine atom ([F])	124.7
C-C	O=[C]NC([N+](=O)[O-])C(F)(F)F + phenyl radical ([c]1ccccc1)	105.0
N-H	O=C([N]C([N+](=O)[O-])C(F)(F)F)c1ccccc1 + hydrogen atom ([H])	110.9
C-H	O=C(N[C]([N+](=O)[O-])C(F)(F)F)c1ccccc1 + hydrogen atom ([H])	96.6
C-H	O=C(NC([N+](=O)[O-])C(F)(F)F)c1[c]cccc1 + hydrogen atom ([H])	111.4
C-H	O=C(NC([N+](=O)[O-])C(F)(F)F)c1c[c]ccc1 + hydrogen atom ([H])	113.3
C-H	O=C(NC([N+](=O)[O-])C(F)(F)F)c1cc[c]cc1 + hydrogen atom ([H])	113.2
C-N	O=C(N[CH]C(F)(F)F)c1ccccc1 + O=[N+][O-]	48.8

**O=C(NCCO)c1ccccc1**

bond	radicals formed	bond dissociation enthalpy (kcal/mol)
C-N	O=[C]c1ccccc1 + [NH]CCO	96.4
C-N	[NH]C(=O)c1ccccc1 + [CH2]CO	96.7
C-C	[CH2]NC(=O)c1ccccc1 + [CH2]O	82.0
C-O	[CH2]CNC(=O)c1ccccc1 + hydroxyl radical ([OH])	96.7
C-C	O=[C]NCCO + phenyl radical ([c]1ccccc1)	102.0
N-H	O=C([N]CCO)c1ccccc1 + hydrogen atom ([H])	105.8
C-H	O=C(N[CH]CO)c1ccccc1 + hydrogen atom ([H])	93.1
C-H	O=C(NC[CH]O)c1ccccc1 + hydrogen atom ([H])	92.6
O-H	[O]CCNC(=O)c1ccccc1 + hydrogen atom ([H])	105.8
C-H	O=C(NCCO)c1[c]cccc1 + hydrogen atom ([H])	110.6
C-H	O=C(NCCO)c1c[c]ccc1 + hydrogen atom ([H])	113.0
C-H	O=C(NCCO)c1cc[c]cc1 + hydrogen atom ([H])	113.0

**O=C(NCCc1ccccc1)c1ccccc1**

bond	radicals formed	bond dissociation enthalpy (kcal/mol)
C-N	O=[C]c1ccccc1 + [NH]CCc1ccccc1	97.8
C-N	[NH]C(=O)c1ccccc1 + [CH2]Cc1ccccc1	96.8
C-C	[CH2]NC(=O)c1ccccc1 + benzyl radical ([CH2]c1ccccc1)	72.7
C-C	[CH2]CNC(=O)c1ccccc1 + phenyl radical ([c]1ccccc1)	105.1
C-C	O=[C]NCCc1ccccc1 + phenyl radical ([c]1ccccc1)	101.8
N-H	O=C([N]CCc1ccccc1)c1ccccc1 + hydrogen atom ([H])	105.9
C-H	O=C(N[CH]Cc1ccccc1)c1ccccc1 + hydrogen atom ([H])	93.0
C-H	O=C(NC[CH]c1ccccc1)c1ccccc1 + hydrogen atom ([H])	90.7
C-H	O=C(NCCc1[c]cccc1)c1ccccc1 + hydrogen atom ([H])	112.5
C-H	O=C(NCCc1c[c]ccc1)c1ccccc1 + hydrogen atom ([H])	112.6
C-H	O=C(NCCc1cc[c]cc1)c1ccccc1 + hydrogen atom ([H])	112.9
C-H	O=C(NCCc1ccccc1)c1[c]cccc1 + hydrogen atom ([H])	110.9
C-H	O=C(NCCc1ccccc1)c1c[c]ccc1 + hydrogen atom ([H])	112.8
C-H	O=C(NCCc1ccccc1)c1cc[c]cc1 + hydrogen atom ([H])	112.8

**O=C(NCCl)c1ccccc1**

bond	radicals formed	bond dissociation enthalpy (kcal/mol)
C-N	O=[C]c1ccccc1 + [NH]CCl	95.3
C-N	[NH]C(=O)c1ccccc1 + [CH2]Cl	93.0
C-Cl	[CH2]NC(=O)c1ccccc1 + chlorine atom ([Cl])	77.6
C-C	O=[C]NCCl + phenyl radical ([c]1ccccc1)	102.1
N-H	O=C([N]CCl)c1ccccc1 + hydrogen atom ([H])	108.2
C-H	O=C(N[CH]Cl)c1ccccc1 + hydrogen atom ([H])	94.4
C-H	O=C(NCCl)c1[c]cccc1 + hydrogen atom ([H])	110.5
C-H	O=C(NCCl)c1c[c]ccc1 + hydrogen atom ([H])	113.0
C-H	O=C(NCCl)c1cc[c]cc1 + hydrogen atom ([H])	113.0

**O=C(NCS)c1ccccc1**

bond	radicals formed	bond dissociation enthalpy (kcal/mol)
C-N	O=[C]c1ccccc1 + [NH]CS	96.3
C-N	[NH]C(=O)c1ccccc1 + [CH2]S	89.2
C-S	[CH2]NC(=O)c1ccccc1 + sulfanyl radical ([SH])	68.9
C-C	O=[C]NCS + phenyl radical ([c]1ccccc1)	102.4
N-H	O=C([N]CS)c1ccccc1 + hydrogen atom ([H])	106.0
C-H	O=C(N[CH]S)c1ccccc1 + hydrogen atom ([H])	91.9
S-H	O=C(NC[S])c1ccccc1 + hydrogen atom ([H])	88.6
C-H	O=C(NCS)c1[c]cccc1 + hydrogen atom ([H])	111.0
C-H	O=C(NCS)c1c[c]ccc1 + hydrogen atom ([H])	112.9
C-H	O=C(NCS)c1cc[c]cc1 + hydrogen atom ([H])	112.9

**O=C(NCc1ccccc1)c1ccccc1**

bond	radicals formed	bond dissociation enthalpy (kcal/mol)
C-N	O=[C]c1ccccc1 + [NH]Cc1ccccc1	96.7
C-N	[NH]C(=O)c1ccccc1 + benzyl radical ([CH2]c1ccccc1)	82.2
C-C	[CH2]NC(=O)c1ccccc1 + phenyl radical ([c]1ccccc1)	95.9
C-C	O=[C]NCc1ccccc1 + phenyl radical ([c]1ccccc1)	101.3
N-H	O=C([N]Cc1ccccc1)c1ccccc1 + hydrogen atom ([H])	106.2
C-H	O=C(N[CH]c1ccccc1)c1ccccc1 + hydrogen atom ([H])	82.0
C-H	O=C(NCc1[c]cccc1)c1ccccc1 + hydrogen atom ([H])	112.4
C-H	O=C(NCc1c[c]ccc1)c1ccccc1 + hydrogen atom ([H])	112.5
C-H	O=C(NCc1cc[c]cc1)c1ccccc1 + hydrogen atom ([H])	112.8
C-H	O=C(NCc1ccccc1)c1[c]cccc1 + hydrogen atom ([H])	110.7
C-H	O=C(NCc1ccccc1)c1c[c]ccc1 + hydrogen atom ([H])	112.8
C-H	O=C(NCc1ccccc1)c1cc[c]cc1 + hydrogen atom ([H])	112.8

**O=C(O)CNC(=O)c1ccccc1**

bond	radicals formed	bond dissociation enthalpy (kcal/mol)
C-O	O=[C]CNC(=O)c1ccccc1 + hydroxyl radical ([OH])	110.7
C-C	O=[C]O + [CH2]NC(=O)c1ccccc1	86.1
C-N	[CH2]C(=O)O + [NH]C(=O)c1ccccc1	90.8
C-N	[NH]CC(=O)O + O=[C]c1ccccc1	96.7
C-C	O=[C]NCC(=O)O + phenyl radical ([c]1ccccc1)	102.1
O-H	[O]C(=O)CNC(=O)c1ccccc1 + hydrogen atom ([H])	111.8
C-H	O=C(O)[CH]NC(=O)c1ccccc1 + hydrogen atom ([H])	83.5
N-H	O=C(O)C[N]C(=O)c1ccccc1 + hydrogen atom ([H])	108.5
C-H	O=C(O)CNC(=O)c1[c]cccc1 + hydrogen atom ([H])	111.1
C-H	O=C(O)CNC(=O)c1c[c]ccc1 + hydrogen atom ([H])	112.8
C-H	O=C(O)CNC(=O)c1cc[c]cc1 + hydrogen atom ([H])	112.9

**O=CC(F)NC(=O)c1ccccc1**

bond	radicals formed	bond dissociation enthalpy (kcal/mol)
C-C	formyl radical ([CH]=O) + O=C(N[CH]F)c1ccccc1	80.5
C-F	O=C[CH]NC(=O)c1ccccc1 + fluorine atom ([F])	92.5
C-N	O=C[CH]F + [NH]C(=O)c1ccccc1	88.7
C-N	[NH]C(F)C=O + O=[C]c1ccccc1	96.1
C-C	O=[C]NC(F)C=O + phenyl radical ([c]1ccccc1)	103.0
C-H	O=[C]C(F)NC(=O)c1ccccc1 + hydrogen atom ([H])	92.9
C-H	O=C[C](F)NC(=O)c1ccccc1 + hydrogen atom ([H])	86.5
N-H	O=CC(F)[N]C(=O)c1ccccc1 + hydrogen atom ([H])	108.7
C-H	O=CC(F)NC(=O)c1[c]cccc1 + hydrogen atom ([H])	111.1
C-H	O=CC(F)NC(=O)c1c[c]ccc1 + hydrogen atom ([H])	113.1
C-H	O=CC(F)NC(=O)c1cc[c]cc1 + hydrogen atom ([H])	113.0